## Electron affinities of radicals, calculated (gas phase, 298.15 K, ±0.5 kcal/mol)

radical: anion; electron affinity (kcal/mol)
[NH]CCCCCCc1ccccc1: [NH-]CCCCCCc1ccccc1; 23.9
NCCCCCP([O])(=O)O: NCCCCCP(=O)([O-])O; 95.5
[NH]CCCCC[N+](=O)[O-]: [NH-]CCCCC[N+](=O)[O-]; 25.5
O=C([CH]CCCCl)OO: O=C([CH-]CCCCl)OO; 56.6
[O]OC(=O)CCCCCl: O=C(CCCCCl)O[O-]; 55.7